# Geometry, computed (isolated molecules, Å, at the energy minimum)

## CN1CCC[C@@H](CC[C@@H]2CCCCS2)[C@]1(Br)C(=O)C(F)(F)F, C15H23BrF3NOS

45
C15H23BrF3NOS
H -1.51 2.74 -2.42
C -1.95 0.92 -1.35
H 0.25 0.93 -5.64
C 0.64 -1.85 4.99
C 1.50 -0.50 -2.40
H -2.25 0.27 -4.05
Br -0.94 -1.99 -2.73
H 0.55 0.95 3.92
H -0.08 -0.07 5.96
H 0.41 1.13 1.31
C 2.46 0.68 -2.06
H -2.60 0.05 -1.46
N -0.22 0.64 -3.64
H 2.36 -0.59 4.63
C 1.90 -1.49 4.22
C -1.60 1.11 -3.81
H 1.37 -0.12 -4.79
O 2.00 -1.58 -2.50
C -0.00 -0.18 -2.52
F 2.59 0.75 -0.73
H -1.20 0.83 3.80
H 0.16 -2.69 4.47
S 1.55 -1.26 2.45
H 2.64 -2.29 4.27
H -2.25 1.45 -0.45
H -1.06 -1.23 0.02
C -0.35 0.34 1.32
H -1.59 1.79 -4.66
C -0.51 0.45 -1.21
C -2.09 1.82 -2.57
C 0.32 0.14 -4.90
H -3.13 2.12 -2.71
C -0.28 0.24 3.85
C -0.32 -0.66 5.08
H 0.67 -0.96 -0.06
H -0.22 -0.74 -5.25
H 0.11 1.35 -1.08
F 3.66 0.43 -2.57
F 2.06 1.87 -2.49
C -0.13 -0.54 2.55
H -0.85 -1.36 2.53
C -0.30 -0.44 0.01
H -1.34 -1.04 5.23
H 0.90 -2.20 5.99
H -1.32 0.82 1.43

Rotational constants (GHz): 0.328, 0.129, 0.117

## CN1CCC[C@@H](CC[C@H]2CCCCS2)[C@]1(Br)C(=O)C(F)(F)F, C15H23BrF3NOS

45
C15H23BrF3NOS
O 1.51 2.61 -2.03
C 2.47 -2.34 -0.70
H 0.86 1.89 0.42
H 0.52 1.50 2.82
H -4.04 1.80 2.89
H -1.72 0.99 3.83
H 1.84 -1.27 -4.46
H -1.32 -0.72 3.68
H 3.50 -2.11 -0.97
H 1.32 -1.92 1.08
C 1.09 1.50 -2.05
F -1.03 2.39 -2.61
C 1.59 -2.17 -1.92
C 1.25 0.98 0.88
C 0.43 0.66 2.13
N 1.64 -0.80 -2.45
H -3.35 -1.12 2.34
H 2.28 1.19 1.17
C 1.79 0.23 -1.52
H -5.09 0.61 2.14
H 2.44 -3.38 -0.36
H 2.84 -1.06 1.00
Br 3.75 0.80 -1.25
H -4.02 2.07 0.43
H -3.50 0.40 0.23
F -1.03 0.30 -2.12
F -0.18 0.98 -3.99
S -1.76 1.84 1.01
C -4.05 0.91 2.26
H 1.90 -2.84 -2.73
C -1.81 0.12 3.17
H 2.30 0.38 -4.04
C 2.34 -0.66 -3.71
H -1.18 -0.46 1.22
H -3.75 -0.45 3.91
H 3.39 -0.95 -3.63
C 1.25 -0.17 -0.14
C -3.46 1.26 0.90
C -1.06 0.40 1.88
C -0.32 1.28 -2.69
C 1.99 -1.40 0.41
H 0.84 -0.21 2.64
C -3.28 -0.21 2.95
H 0.22 -0.45 -0.34
H 0.55 -2.42 -1.68

Rotational constants (GHz): 0.336, 0.152, 0.131